# Enthalpies of homolysis (calculated, isolated molecules, 298.15 K, some bonds left out, from a machine-learned potential, ±2 kJ/mol)

## CC(=O)CNC(=O)OCC(C)C

| bond | radicals formed | enthalpy of homolysis (kJ/mol) |
| --- | --- | --- |
| N-H | CC(=O)C[N]C(=O)OCC(C)C + [H] | 458.5 |
| C-N | CC(=O)C[NH] + CC(C)CO[C]=O | 426.7 |
| C-H | [CH2]C(C)COC(=O)NCC(C)=O + [H] | 426.2 |
| C-O | CC(=O)CN[C]=O + CC(C)C[O] | 416.2 |
| C-H | CC(=O)CNC(=O)O[CH]C(C)C + [H] | 411.2 |
| C-H | C[C](C)COC(=O)NCC(C)=O + [H] | 406.7 |
| C-H | [CH2]C(=O)CNC(=O)OCC(C)C + [H] | 402.9 |
| C-N | [CH2]C(C)=O + CC(C)COC([NH])=O | 381.6 |
| C-O | CC(=O)CNC([O])=O + [CH2]C(C)C | 378.2 |
| C-C | C[CH]COC(=O)NCC(C)=O + [CH3] | 373.8 |
| C-C | [CH2]OC(=O)NCC(C)=O + C[CH]C | 369.3 |
| C-C | [CH3] + CC(C)COC(=O)NC[C]=O | 362.3 |
| C-H | CC(=O)[CH]NC(=O)OCC(C)C + [H] | 337.9 |
| C-C | C[C]=O + [CH2]NC(=O)OCC(C)C | 327.5 |

## CC(=O)CNC(=O)OCC(F)(F)F

| bond | radicals formed | enthalpy of homolysis (kJ/mol) |
| --- | --- | --- |
| C-F | CC(=O)CNC(=O)OC[C](F)F + [F] | 531.5 |
| N-H | CC(=O)C[N]C(=O)OCC(F)(F)F + [H] | 464.5 |
| C-N | CC(=O)C[NH] + O=[C]OCC(F)(F)F | 436.8 |
| C-O | CC(=O)CN[C]=O + [O]CC(F)(F)F | 417.4 |
| C-H | CC(=O)CNC(=O)O[CH]C(F)(F)F + [H] | 415.6 |
| C-C | [CH2]OC(=O)NCC(C)=O + F[C](F)F | 403.9 |
| C-H | [CH2]C(=O)CNC(=O)OCC(F)(F)F + [H] | 403.3 |
| C-N | [CH2]C(C)=O + [NH]C(=O)OCC(F)(F)F | 388.9 |
| C-O | CC(=O)CNC([O])=O + [CH2]C(F)(F)F | 369.9 |
| C-C | [CH3] + O=[C]CNC(=O)OCC(F)(F)F | 365.6 |
| C-H | CC(=O)[CH]NC(=O)OCC(F)(F)F + [H] | 344.2 |
| C-C | C[C]=O + [CH2]NC(=O)OCC(F)(F)F | 329.8 |

## CC(=O)CNC(=O)OCCO

| bond | radicals formed | enthalpy of homolysis (kJ/mol) |
| --- | --- | --- |
| N-H | CC(=O)C[N]C(=O)OCCO + [H] | 470.7 |
| O-H | CC(=O)CNC(=O)OCC[O] + [H] | 449.4 |
| C-N | CC(=O)C[NH] + O=[C]OCCO | 432.8 |
| C-O | CC(=O)CN[C]=O + [O]CCO | 419.9 |
| C-H | CC(=O)CNC(=O)O[CH]CO + [H] | 417.3 |
| C-O | [CH2]COC(=O)NCC(C)=O + [OH] | 404.6 |
| C-H | [CH2]C(=O)CNC(=O)OCCO + [H] | 403.2 |
| C-N | [CH2]C(C)=O + [NH]C(=O)OCCO | 387.7 |
| C-O | CC(=O)CNC([O])=O + [CH2]CO | 383.0 |
| C-H | CC(=O)CNC(=O)OC[CH]O + [H] | 381.8 |
| C-C | [CH2]OC(=O)NCC(C)=O + [CH2]O | 368.3 |
| C-C | [CH3] + O=[C]CNC(=O)OCCO | 365.1 |
| C-C | C[C]=O + [CH2]NC(=O)OCCO | 329.4 |

## CC(=O)CNC(=O)OCCc1ccccc1

| bond | radicals formed | enthalpy of homolysis (kJ/mol) |
| --- | --- | --- |
| C-H | CC(=O)CNC(=O)OCCc1cc[c]cc1 + [H] | 471.4 |
| C-H | CC(=O)CNC(=O)OCCc1c[c]ccc1 + [H] | 470.2 |
| C-H | CC(=O)CNC(=O)OCCc1[c]cccc1 + [H] | 469.4 |
| N-H | CC(=O)C[N]C(=O)OCCc1ccccc1 + [H] | 457.6 |
| C-C | [CH2]COC(=O)NCC(C)=O + [c]1ccccc1 | 436.3 |
| C-N | CC(=O)C[NH] + O=[C]OCCc1ccccc1 | 428.8 |
| C-O | CC(=O)CN[C]=O + [O]CCc1ccccc1 | 418.4 |
| C-H | CC(=O)CNC(=O)O[CH]Cc1ccccc1 + [H] | 413.5 |
| C-H | [CH2]C(=O)CNC(=O)OCCc1ccccc1 + [H] | 403.1 |
| C-N | [CH2]C(C)=O + [NH]C(=O)OCCc1ccccc1 | 382.7 |
| C-O | CC(=O)CNC([O])=O + [CH2]Cc1ccccc1 | 380.0 |
| C-H | CC(=O)CNC(=O)OC[CH]c1ccccc1 + [H] | 374.5 |
| C-C | [CH3] + O=[C]CNC(=O)OCCc1ccccc1 | 359.8 |
| C-H | CC(=O)[CH]NC(=O)OCCc1ccccc1 + [H] | 338.9 |
| C-C | C[C]=O + [CH2]NC(=O)OCCc1ccccc1 | 328.0 |
| C-C | [CH2]OC(=O)NCC(C)=O + [CH2]c1ccccc1 | 326.1 |

## CC(=O)CNC(=O)OCCl

| bond | radicals formed | enthalpy of homolysis (kJ/mol) |
| --- | --- | --- |
| N-H | CC(=O)C[N]C(=O)OCCl + [H] | 456.0 |
| C-N | CC(=O)C[NH] + O=[C]OCCl | 426.5 |
| C-H | CC(=O)CNC(=O)O[CH]Cl + [H] | 404.3 |
| C-H | [CH2]C(=O)CNC(=O)OCCl + [H] | 403.2 |
| C-O | CC(=O)CN[C]=O + [O]CCl | 396.0 |
| C-N | [CH2]C(C)=O + [NH]C(=O)OCCl | 379.9 |
| C-C | [CH3] + O=[C]CNC(=O)OCCl | 356.4 |
| C-O | CC(=O)CNC([O])=O + [CH2]Cl | 355.8 |
| C-H | CC(=O)[CH]NC(=O)OCCl + [H] | 342.8 |
| C-Cl | [CH2]OC(=O)NCC(C)=O + [Cl] | 338.4 |
| C-C | C[C]=O + [CH2]NC(=O)OCCl | 326.4 |

## CC(=O)CNC(=O)OCF

| bond | radicals formed | enthalpy of homolysis (kJ/mol) |
| --- | --- | --- |
| C-F | [CH2]OC(=O)NCC(C)=O + [F] | 484.3 |
| N-H | CC(=O)C[N]C(=O)OCF + [H] | 465.5 |
| C-N | CC(=O)C[NH] + O=[C]OCF | 433.3 |
| C-H | CC(=O)CNC(=O)O[CH]F + [H] | 426.4 |
| C-H | [CH2]C(=O)CNC(=O)OCF + [H] | 403.2 |
| C-O | CC(=O)CN[C]=O + [O]CF | 397.9 |
| C-O | CC(=O)CNC([O])=O + [CH2]F | 397.8 |
| C-N | [CH2]C(C)=O + [NH]C(=O)OCF | 389.0 |
| C-C | [CH3] + O=[C]CNC(=O)OCF | 365.1 |
| C-C | C[C]=O + [CH2]NC(=O)OCF | 329.6 |